Electron affinities of radicals (calculated, isolated molecules, 298.15 K, from a machine-learned potential, ±0.02 eV):

radical: anion; electron affinity (eV)
- c1ncc2c(n1)CC[N]2: c1ncc2c(n1)CC[N-]2; 1.861
- [C]#Cc1ccc(N)cn1: [C-]#Cc1ccc(N)cn1; 3.065
- C#Cc1ccc([NH])cn1: C#Cc1ccc([NH-])cn1; 2.207